**Calculated bonds broken and formed (gas phase, 298.15 K, bond dissociation enthalpies in kJ/mol, ±2 kJ/mol)**

NCOC(=O)C(N)Br + C → CC(Br)C(=O)OCN + N
Broken: C-N in NCOC(=O)C(N)Br 359, C-H in C 438
Formed: C-C in CC(Br)C(=O)OCN 355, N-H in N 449
ΔH = 797 - 804 = -7 kJ/mol

NCOC(=O)C(N)C(N)=O + O → NCOO + NC(=O)C(N)C=O
Broken: O-C in NCOC(=O)C(N)C(N)=O 422, O-H in O 496
Formed: O-O in NCOO 188, C-H in NC(=O)C(N)C=O 391
ΔH = 918 - 579 = 339 kJ/mol